Reaction enthalpies from bond strengths, computed (isolated molecules, 298.15 K, bond dissociation enthalpies in kcal/mol, ±0.5 kcal/mol):

N=CC1CO1 + Br → BrC1CO1 + C=N
Broken: C-C in N=CC1CO1 95.1, Br-H in Br 87.2
Formed: C-Br in BrC1CO1 74.2, C-H in C=N 95.9
ΔH = 182.3 - 170.1 = 12.2 kcal/mol

COC(=O)C1CCC(C)C1 + OO → COC(=O)C1CCC(CO)C1 + O
Broken: C-H in COC(=O)C1CCC(C)C1 101.5, O-O in OO 50.1
Formed: C-O in COC(=O)C1CCC(CO)C1 95.9, H-O in O 118.6
ΔH = 151.6 - 214.5 = -62.9 kcal/mol

O=[N+]([O-])c1c[nH]c(-c2ccccc2)n1 + Cl → O=[N+]([O-])c1c[nH]c(Cl)n1 + c1ccccc1
Broken: C-C in O=[N+]([O-])c1c[nH]c(-c2ccccc2)n1 126.4, Cl-H in Cl 103.0
Formed: C-Cl in O=[N+]([O-])c1c[nH]c(Cl)n1 98.9, C-H in c1ccccc1 112.6
ΔH = 229.4 - 211.5 = 17.9 kcal/mol